# Conformers (calculated, isolated molecules, atoms numbered as in the SMILES, hydrogens last, ±0.1 kcal/mol)

## COC(=O)C[P@](C)[C@H]1CC[C@@]1(C)/N=N/c1cnccc1C(C)(C)C

conformer,shape,ΔE (kcal/mol)
1,C1-O2-C3-O4 -3°; O2-C3-C5-P6 -92°; C3-C5-P6-C7 -85°; C5-P6-C8-C9 174°; C10-C11-N13-N14 -32°,0.00
2,C1-O2-C3-O4 -3°; O2-C3-C5-P6 -94°; C3-C5-P6-C7 -86°; C5-P6-C8-C9 173°; C10-C11-N13-N14 -28°,0.03
3,C1-O2-C3-O4 -1°; O2-C3-C5-P6 -95°; C3-C5-P6-C7 -82°; C5-P6-C8-C9 179°; C10-C11-N13-N14 -18°,0.92
4,C1-O2-C3-O4 -1°; O2-C3-C5-P6 -90°; C3-C5-P6-C7 61°; C5-P6-C8-C9 87°; C10-C11-N13-N14 -136°,1.11
5,C1-O2-C3-O4 0°; O2-C3-C5-P6 101°; C3-C5-P6-C7 -70°; C5-P6-C8-C9 179°; C10-C11-N13-N14 -19°,1.98

## NC(=O)c1nc(Cl)ccc1C(=O)N(CO)[C@H]1C[C@H](N)CC[C@H]1O

conformer,shape,ΔE (kcal/mol)
1,H24-N1-C2-O3 -175°; N1-C2-C4-N5 -13°; C9-C10-C11-O12 81°; C10-C11-N13-C14 -19°; C11-N13-C14-O15 -105°; N13 on C16 equatorial; N19 on C18 axial; O23 on C22 axial; hydrogen bond O15-H···O3 1.92 Å; hydrogen bond O23-H···O12 1.78 Å,0.00
2,H24-N1-C2-O3 174°; N1-C2-C4-N5 15°; C9-C10-C11-O12 -89°; C10-C11-N13-C14 8°; C11-N13-C14-O15 -96°; N13 on C16 equatorial; N19 on C18 axial; O23 on C22 axial; hydrogen bond O23-H···O3 2.03 Å,0.38
3,H24-N1-C2-O3 176°; N1-C2-C4-N5 9°; C9-C10-C11-O12 -85°; C10-C11-N13-C14 -176°; C11-N13-C14-O15 -68°; N13 on C16 equatorial; N19 on C18 axial; O23 on C22 axial; hydrogen bond O15-H···O12 2.27 Å,0.58
4,H24-N1-C2-O3 174°; N1-C2-C4-N5 14°; C9-C10-C11-O12 -88°; C10-C11-N13-C14 7°; C11-N13-C14-O15 -95°; N13 on C16 equatorial; N19 on C18 axial; O23 on C22 axial; hydrogen bond O23-H···O3 2.03 Å,1.26
5,H24-N1-C2-O3 -175°; N1-C2-C4-N5 -14°; C9-C10-C11-O12 83°; C10-C11-N13-C14 -20°; C11-N13-C14-O15 -102°; hydrogen bond O15-H···O3 1.91 Å; hydrogen bond O23-H···O12 1.80 Å,2.72

## NC(=O)c1nc(Cl)ccc1C(=O)N(CO)[C@H]1C[C@@H](N)CC[C@H]1O

conformer,shape,ΔE (kcal/mol)
1,H24-N1-C2-O3 4°; N1-C2-C4-N5 20°; C9-C10-C11-O12 -90°; C10-C11-N13-C14 22°; C11-N13-C14-O15 86°; N13 on C16 equatorial; N19 on C18 equatorial; O23 on C22 axial; hydrogen bond O15-H···O3 1.80 Å; hydrogen bond O23-H···O15 1.84 Å,0.00
2,H24-N1-C2-O3 -175°; N1-C2-C4-N5 -14°; C9-C10-C11-O12 81°; C10-C11-N13-C14 -19°; C11-N13-C14-O15 -104°; N13 on C16 equatorial; N19 on C18 equatorial; O23 on C22 axial; hydrogen bond O15-H···O3 1.92 Å; hydrogen bond O23-H···O12 1.78 Å,1.80
3,H24-N1-C2-O3 180°; N1-C2-C4-N5 3°; C9-C10-C11-O12 -69°; C10-C11-N13-C14 -177°; C11-N13-C14-O15 75°; N13 on C16 equatorial; N19 on C18 equatorial; O23 on C22 axial; hydrogen bond O23-H···O15 2.00 Å,1.98
4,H24-N1-C2-O3 2°; N1-C2-C4-N5 11°; C9-C10-C11-O12 -85°; C10-C11-N13-C14 -173°; C11-N13-C14-O15 -70°; N13 on C16 equatorial; N19 on C18 equatorial; O23 on C22 axial; hydrogen bond O15-H···O12 2.28 Å,4.79
5,H24-N1-C2-O3 175°; N1-C2-C4-N5 13°; C9-C10-C11-O12 -89°; C10-C11-N13-C14 -172°; C11-N13-C14-O15 -70°; hydrogen bond O15-H···O12 2.29 Å; hydrogen bond O23-H···N19 1.90 Å,5.72

## COC(=O)COC(=O)/C=C/CC(=O)O

conformer,shape,ΔE (kcal/mol)
1,C1-O2-C3-O4 0°; O2-C3-C5-O6 -175°; C3-C5-O6-C7 74°; C5-O6-C7-O8 4°; O6-C7-C9-C10 -177°,0.00
2,C1-O2-C3-O4 -4°; O2-C3-C5-O6 -13°; C3-C5-O6-C7 -69°; C5-O6-C7-O8 -2°; O6-C7-C9-C10 -175°,0.60
3,C1-O2-C3-O4 3°; O2-C3-C5-O6 12°; C3-C5-O6-C7 71°; C5-O6-C7-O8 1°; O6-C7-C9-C10 -178°,0.68
4,C1-O2-C3-O4 -1°; O2-C3-C5-O6 -174°; C3-C5-O6-C7 73°; C5-O6-C7-O8 5°; O6-C7-C9-C10 5°,0.81
5,C1-O2-C3-O4 -3°; O2-C3-C5-O6 -13°; C3-C5-O6-C7 -70°; C5-O6-C7-O8 -1°; O6-C7-C9-C10 -1°,0.91